Bond dissociation enthalpies (computed, gas phase, 298.15 K, machine-learned potential, ±2 kJ/mol):

COc1nc2ncnc(Cl)c2nc1CCO

bond: radicals formed; bond dissociation enthalpy (kJ/mol)
C-C: [CH2]c1nc2c(Cl)ncnc2nc1OC + [CH2]O; 322.5
C-O: [CH3] + [O]c1nc2ncnc(Cl)c2nc1CCO; 341.2
C-H: COc1nc2ncnc(Cl)c2nc1[CH]CO + [H]; 368.6
C-Cl: COc1nc2ncn[c]c2nc1CCO + [Cl]; 385.6
C-H: COc1nc2ncnc(Cl)c2nc1C[CH]O + [H]; 398.1
C-O: [CH2]Cc1nc2c(Cl)ncnc2nc1OC + [OH]; 404.8
C-H: [CH2]Oc1nc2ncnc(Cl)c2nc1CCO + [H]; 416.7
C-C: COc1[c]nc2c(Cl)ncnc2n1 + [CH2]CO; 436.3
C-O: C[O] + OCCc1[c]nc2ncnc(Cl)c2n1; 448.9
O-H: COc1nc2ncnc(Cl)c2nc1CC[O] + [H]; 450.6
C-H: COc1nc2n[c]nc(Cl)c2nc1CCO + [H]; 458.8

O=C1CCCC1c1ccc([N+](=O)[O-])cc1

C-N: O=C1CCCC1c1cc[c]cc1 + O=[N+][O-]; 311.0
C-H: O=C1CCC[C]1c1ccc([N+](=O)[O-])cc1 + [H]; 335.0
C-H: O=C1[CH]CCC1c1ccc([N+](=O)[O-])cc1 + [H]; 384.6
C-C: O=C1[CH]CCC1 + O=[N+]([O-])c1cc[c]cc1; 395.7
C-H: O=C1CC[CH]C1c1ccc([N+](=O)[O-])cc1 + [H]; 412.1
C-H: O=C1C[CH]CC1c1ccc([N+](=O)[O-])cc1 + [H]; 412.7
C-H: O=C1CCCC1c1[c]cc([N+](=O)[O-])cc1 + [H]; 470.3
C-H: O=C1CCCC1c1c[c]c([N+](=O)[O-])cc1 + [H]; 482.7

CC(=O)Oc1cc(=O)[nH]c(=O)[nH]1

C-O: C[C]=O + [O]c1cc(=O)[nH]c(=O)[nH]1; 281.7
C-C: [CH3] + O=[C]Oc1cc(=O)[nH]c(=O)[nH]1; 397.5
N-H: CC(=O)OC1=CC(=O)NC(=O)[N]1 + [H]; 409.0
C-H: [CH2]C(=O)Oc1cc(=O)[nH]c(=O)[nH]1 + [H]; 411.9
C-O: CC([O])=O + O=c1c[c][nH]c(=O)[nH]1; 422.4
C-H: CC(=O)Oc1[c]c(=O)[nH]c(=O)[nH]1 + [H]; 500.4
N-H: CC(=O)OC1=CC(=O)[N]C(=O)N1 + [H]; 509.1

CC(C)(C#N)CC#N

C-C: C[C](C)C#N + [CH2]C#N; 299.6
C-C: [CH3] + C[C](C#N)CC#N; 344.6
C-H: CC(C)(C#N)[CH]C#N + [H]; 397.8
C-H: [CH2]C(C)(C#N)CC#N + [H]; 436.1
C-C: C[C](C)CC#N + [C]#N; 488.0
C-C: [CH2]C(C)(C)C#N + [C]#N; 506.6

NC(=O)c1oc(Br)cc1Cc1ccccc1

C-H: NC(=O)c1oc(Br)cc1[CH]c1ccccc1 + [H]; 345.4
C-Br: NC(=O)c1o[c]cc1Cc1ccccc1 + [Br]; 358.8
C-C: [CH2]c1cc(Br)oc1C(N)=O + [c]1ccccc1; 381.9
C-N: [NH2] + O=[C]c1oc(Br)cc1Cc1ccccc1; 422.0
C-C: NC(=O)c1[c]cc(Br)o1 + [CH2]c1ccccc1; 423.3
C-H: NC(=O)c1oc(Br)cc1Cc1[c]cccc1 + [H]; 469.8
C-C: N[C]=O + Brc1cc(Cc2ccccc2)[c]o1; 469.9
C-H: NC(=O)c1oc(Br)cc1Cc1c[c]ccc1 + [H]; 470.5
C-H: NC(=O)c1oc(Br)cc1Cc1cc[c]cc1 + [H]; 471.9
N-H: [NH]C(=O)c1oc(Br)cc1Cc1ccccc1 + [H]; 478.8
C-H: NC(=O)c1oc(Br)[c]c1Cc1ccccc1 + [H]; 507.4

COP(=O)(OC)OC=COC(C)=O

C-O: COP(=O)(OC)OC=C[O] + C[C]=O; 299.5
O-P: CO[P](=O)OC + CC(=O)OC=C[O]; 351.3
C-O: [CH3] + COP([O])(=O)OC=COC(C)=O; 385.9
C-C: COP(=O)(OC)OC=CO[C]=O + [CH3]; 402.6
C-H: [CH2]C(=O)OC=COP(=O)(OC)OC + [H]; 411.3
C-H: [CH2]OP(=O)(OC)OC=COC(C)=O + [H]; 419.8
C-O: [CH]=COP(=O)(OC)OC + CC([O])=O; 420.5
C-O: COP([O])(=O)OC + [CH]=COC(C)=O; 432.4
O-P: C[O] + CO[P](=O)OC=COC(C)=O; 474.2
C-H: COP(=O)(OC)O[C]=COC(C)=O + [H]; 478.6
C-H: COP(=O)(OC)OC=[C]OC(C)=O + [H]; 481.0